**Computed bond lengths and angles (gas phase, atoms numbered as in the SMILES, hydrogens last)**

C#CN1CC[C@H](C=C)C1:

bond,length (Å)
C1#C2,1.209
C2-N3,1.339
N3-C4,1.474
C4-C5,1.528
C5-C6,1.534
C6-C7,1.491
C7=C8,1.332
C6-C9,1.525
C9-N3,1.463

angle,value (degrees)
C1-C2-N3,179.7
C2-N3-C4,119.0
C2-N3-C9,118.8
C4-N3-C9,110.9
N3-C4-C5,103.9
C4-C5-C6,104.2
C5-C6-C7,113.9
C5-C6-C9,101.4
C7-C6-C9,113.5
C6-C7-C8,124.6
C6-C9-N3,102.7

c1cc(CC[C@H]2CCCc3nncnc32)cnn1:

bond,length (Å)
C1:C2,1.391
C2:C3,1.382
C3-C4,1.502
C4-C5,1.530
C5-C6,1.530
C6-C7,1.528
C7-C8,1.523
C8-C9,1.522
C9-C10,1.501
C10:N11,1.330
N11:N12,1.331
N12:C13,1.327
C13:N14,1.335
N14:C15,1.326
C3:C16,1.397
C16:N17,1.331
N17:N18,1.331
N18:C1,1.332
C15-C6,1.511
C15:C10,1.407

angle,value (degrees)
C2-C1-N18,124.0
C1-C2-C3,117.7
C2-C3-C4,123.1
C2-C3-C16,115.3
C4-C3-C16,121.7
C3-C4-C5,112.8
C4-C5-C6,113.6
C5-C6-C7,112.8
C5-C6-C15,110.3
C7-C6-C15,111.8
C6-C7-C8,111.5
C7-C8-C9,109.9
C8-C9-C10,111.1
C9-C10-N11,116.9

NCC(=O)/C=C/[C@H](O)C1CC1:

bond,length (Å)
N1-C2,1.446
C2-C3,1.519
C3=O4,1.215
C3-C5,1.484
C5=C6,1.334
C6-C7,1.492
C7-O8,1.417
C7-C9,1.506
C9-C10,1.505
C10-C11,1.504
C11-C9,1.498

angle,value (degrees)
N1-C2-C3,116.0
C2-C3-O4,121.4
C2-C3-C5,115.7
O4-C3-C5,122.9
C3-C5-C6,120.7
C5-C6-C7,125.0
C6-C7-O8,109.0
C6-C7-C9,110.8
O8-C7-C9,111.6
C7-C9-C10,118.5
C7-C9-C11,119.0
C10-C9-C11,60.1
C9-C10-C11,59.7
C10-C11-C9,60.2

NCC(=O)/C=C\[C@H](O)C1CC1:

bond,length (Å)
N1-C2,1.444
C2-C3,1.519
C3=O4,1.221
C3-C5,1.477
C5=C6,1.341
C6-C7,1.514
C7-O8,1.416
C7-C9,1.506
C9-C10,1.496
C10-C11,1.507
C11-C9,1.501

angle,value (degrees)
N1-C2-C3,116.1
C2-C3-O4,120.7
C2-C3-C5,115.8
O4-C3-C5,123.5
C3-C5-C6,124.7
C5-C6-C7,125.9
C6-C7-O8,110.9
C6-C7-C9,110.3
O8-C7-C9,108.8
C7-C9-C10,120.3
C7-C9-C11,119.8
C10-C9-C11,60.3
C9-C10-C11,60.0
C10-C11-C9,59.7

CC(=O)[C@H]1C[C@H]1/C=C/c1ccc(N)cc1:

bond,length (Å)
C1-C2,1.505
C2=O3,1.215
C2-C4,1.486
C4-C5,1.501
C5-C6,1.494
C6-C7,1.471
C7=C8,1.340
C8-C9,1.464
C9:C10,1.396
C10:C11,1.388
C11:C12,1.393
C12-N13,1.397
C12:C14,1.399
C14:C15,1.384
C6-C4,1.540
C15:C9,1.400

angle,value (degrees)
C1-C2-O3,121.9
C1-C2-C4,115.9
O3-C2-C4,122.2
C2-C4-C5,118.9
C2-C4-C6,118.4
C5-C4-C6,58.8
C4-C5-C6,61.9
C5-C6-C7,121.1
C5-C6-C4,59.3
C7-C6-C4,121.1
C6-C7-C8,122.6
C7-C8-C9,126.5
C8-C9-C10,119.4
C8-C9-C15,123.3

CC(=O)[C@H]1C[C@@H]1/C=C/c1ccc(N)cc1:

bond,length (Å)
C1-C2,1.505
C2=O3,1.215
C2-C4,1.485
C4-C5,1.506
C5-C6,1.491
C6-C7,1.469
C7=C8,1.340
C8-C9,1.464
C9:C10,1.400
C10:C11,1.384
C11:C12,1.399
C12-N13,1.396
C12:C14,1.394
C14:C15,1.388
C6-C4,1.530
C15:C9,1.397

angle,value (degrees)
C1-C2-O3,122.2
C1-C2-C4,116.3
O3-C2-C4,121.5
C2-C4-C5,117.8
C2-C4-C6,116.0
C5-C4-C6,58.8
C4-C5-C6,61.4
C5-C6-C7,120.5
C5-C6-C4,59.8
C7-C6-C4,118.3
C6-C7-C8,123.4
C7-C8-C9,126.8
C8-C9-C10,123.4
C8-C9-C15,119.2